Computed bond dissociation enthalpies (gas phase, 298.15 K, machine-learned potential, ±0.02 eV)

C=C(c1ccc(OC)cc1)C1CC1

bond: radicals formed | bond dissociation enthalpy (eV)
- C-C: C=[C]C1CC1 + COc1cc[c]cc1 | 4.877
- C-H: C=C(c1c[c]c(OC)cc1)C1CC1 + [H] | 4.842
- C-H: [CH]=C(c1ccc(OC)cc1)C1CC1 + [H] | 4.827
- C-H: C=C(c1[c]cc(OC)cc1)C1CC1 + [H] | 4.819
- C-H: C=C(c1ccc(OC)cc1)C1[CH]C1 + [H] | 4.723
- C-C: C=[C]c1ccc(OC)cc1 + [CH]1CC1 | 4.426
- C-O: C=C(c1cc[c]cc1)C1CC1 + C[O] | 4.393
- C-H: [CH2]Oc1ccc(C(=C)C2CC2)cc1 + [H] | 4.201
- C-H: C=C([C]1CC1)c1ccc(OC)cc1 + [H] | 4.129
- C-O: C=C(c1ccc([O])cc1)C1CC1 + [CH3] | 2.675

CC(=O)CC(=O)NCO

- N-H: CC(=O)CC(=O)[N]CO + [H] | 4.824
- O-H: CC(=O)CC(=O)NC[O] + [H] | 4.674
- C-N: CC(=O)C[C]=O + [NH]CO | 4.345
- C-N: CC(=O)CC([NH])=O + [CH2]O | 4.345
- C-H: [CH2]C(=O)CC(=O)NCO + [H] | 4.174
- C-O: [CH2]NC(=O)CC(C)=O + [OH] | 4.005
- C-H: CC(=O)CC(=O)N[CH]O + [H] | 3.992
- C-H: CC(=O)[CH]C(=O)NCO + [H] | 3.953
- C-C: [CH3] + O=[C]CC(=O)NCO | 3.748
- C-C: [CH2]C(C)=O + O=[C]NCO | 3.656
- C-C: C[C]=O + [CH2]C(=O)NCO | 3.501